Conformers (computed, isolated molecules, atoms numbered as in the SMILES, hydrogens last, from a machine-learned potential, ±0.004 eV)

C1C[C@H]2CNCC[C@H]3NCNC[C@]23NCN1

| conformer | shape | energy above the lowest (eV) |
| --- | --- | --- |
| 1 | C7 on C8 equatorial; N14 on C13 axial; C3 on C13 equatorial | 0.000 |
| 2 | C7 on C8 equatorial; N14 on C13 axial; C3 on C13 equatorial | 0.042 |
| 3 | C7 on C8 equatorial; N14 on C13 axial; C3 on C13 equatorial | 0.071 |
| 4 | C7 on C8 equatorial; N14 on C13 axial; C3 on C13 equatorial | 0.277 |
| 5 | C7 on C8 equatorial; N14 on C13 axial; C3 on C13 equatorial; hydrogen bond N14-H···N11 2.28 Å | 0.338 |

C1C[C@H]2CNCC[C@@H]3NCNC[C@]23NCN1

| conformer | shape | energy above the lowest (eV) |
| --- | --- | --- |
| 1 | C7 on C8 equatorial; N14 on C13 equatorial; C3 on C13 axial | 0.000 |
| 2 | hydrogen bond N9-H···N5 2.26 Å | 0.034 |
| 3 | C7 on C8 equatorial; N14 on C13 equatorial; C3 on C13 axial | 0.046 |
| 4 | differs in other angles | 0.178 |
| 5 | differs in other angles | 0.246 |

C#CC[C@H](Cl)CCC#N

| conformer | shape | energy above the lowest (eV) |
| --- | --- | --- |
| 1 | C2-C3-C4-Cl5 -174°; C3-C4-C6-C7 -176°; C4-C6-C7-C8 61° | 0.000 |
| 2 | C2-C3-C4-Cl5 68°; C3-C4-C6-C7 -174°; C4-C6-C7-C8 61° | 0.022 |
| 3 | C2-C3-C4-Cl5 -174°; C3-C4-C6-C7 -176°; C4-C6-C7-C8 177° | 0.024 |
| 4 | C2-C3-C4-Cl5 179°; C3-C4-C6-C7 56°; C4-C6-C7-C8 176° | 0.042 |
| 5 | C2-C3-C4-Cl5 72°; C3-C4-C6-C7 -55°; C4-C6-C7-C8 -54° | 0.046 |

Cc1ccc([C@H](O)[C@H](O)CP(C)C)cc1

| conformer | shape | energy above the lowest (eV) |
| --- | --- | --- |
| 1 | C4-C5-C6-O7 -135°; C5-C6-O7-H22 44°; C5-C6-C8-O9 69°; C6-C8-O9-H24 49°; C6-C8-C10-P11 -63°; hydrogen bond O9-H···O7 2.18 Å | 0.000 |
| 2 | C4-C5-C6-O7 -146°; C5-C6-O7-H22 -88°; C5-C6-C8-O9 68°; C6-C8-O9-H24 -70°; C6-C8-C10-P11 -63°; hydrogen bond O7-H···O9 2.19 Å | 0.017 |
| 3 | C4-C5-C6-O7 -165°; C5-C6-O7-H22 -172°; C5-C6-C8-O9 179°; C6-C8-O9-H24 171°; C6-C8-C10-P11 167°; hydrogen bond O7-H···O9 2.20 Å | 0.019 |
| 4 | C4-C5-C6-O7 -140°; C5-C6-O7-H22 51°; C5-C6-C8-O9 -57°; C6-C8-O9-H24 60°; C6-C8-C10-P11 -176° | 0.025 |
| 5 | C4-C5-C6-O7 10°; C5-C6-O7-H22 177°; C5-C6-C8-O9 -177°; C6-C8-O9-H24 -101°; C6-C8-C10-P11 80° | 0.033 |